Conformers, computed (isolated molecules, atoms numbered as in the SMILES, hydrogens last, ±0.4 kJ/mol)

**C[SiH2]OCC1CCC1**

| conformer | shape | relative energy (kJ/mol) |
| --- | --- | --- |
| 1 | C1-Si2-O3-C4 -180°; Si2-O3-C4-C5 180°; O3-C4-C5-C6 53° | 0.00 |
| 2 | C1-Si2-O3-C4 179°; Si2-O3-C4-C5 -180°; O3-C4-C5-C6 174° | 1.52 |
| 3 | C1-Si2-O3-C4 -67°; Si2-O3-C4-C5 179°; O3-C4-C5-C6 -53° | 2.13 |
| 4 | C1-Si2-O3-C4 -179°; Si2-O3-C4-C5 179°; O3-C4-C5-C6 169° | 2.75 |
| 5 | C1-Si2-O3-C4 -177°; Si2-O3-C4-C5 103°; O3-C4-C5-C6 68° | 3.42 |

**S/C=C\c1cccs1**

| conformer | shape | relative energy (kJ/mol) |
| --- | --- | --- |
| 1 | H9-S1-C2-C3 180°; C2-C3-C4-C5 2° | 0.00 |
| 2 | H9-S1-C2-C3 -12°; C2-C3-C4-C5 -37° | 2.79 |